**Proton affinities (computed, isolated molecules, 298.15 K, from a machine-learned potential, ±2 kJ/mol)**

CC(=O)CSC(=O)CS(C)(=O)=O

ion formed: atom; proton affinity (kJ/mol)
CC(=[OH+])CSC(=O)CS(C)(=O)=O: O; 867
CC(=O)CSC(=O)CS(C)(=O)=[OH+]: O; 864
CC(=O)CSC(=[OH+])CS(C)(=O)=O: O; 848
CC(=O)C[SH+]C(=O)CS(C)(=O)=O: S; 799

CC(=O)CSC(=O)CS(C)=O

CC(=O)CSC(=O)CS(C)=[OH+]: O; 926

CC(=O)CSC(=O)C[N+](=O)[O-]

CC(=[OH+])CSC(=O)C[N+](=O)[O-]: O; 837
CC(=O)CSC(=[OH+])C[N+](=O)[O-]: O; 823
CC(=O)C[SH+]C(=O)C[N+](=O)[O-]: S; 747

CC(=O)NCSC(=O)CB(O)O

CC(=[OH+])NCSC(=O)CB(O)O: O; 893
CC(=O)NCSC(=[OH+])CB(O)O: O; 844
CC(=O)NC[SH+]C(=O)CB(O)O: S; 814
CC(=O)NCSC(=O)CB(O)[OH2+]: O; 749

CC(=O)NCSC(=O)CC1CO1

CC(=[OH+])NCSC(=O)CC1CO1: O; 919

CC(=O)NCSC(=O)C[N+](=O)[O-]

CC(=[OH+])NCSC(=O)C[N+](=O)[O-]: O; 886
CC(=O)NC[SH+]C(=O)C[N+](=O)[O-]: S; 779

CC(=O)NCSC(=O)Cc1ccc(Cl)cc1

CC(=[OH+])NCSC(=O)Cc1ccc(Cl)cc1: O; 913
CC(=O)NC[SH+]C(=O)Cc1ccc(Cl)cc1: S; 824

CC(=O)NCSC(C)=O

CC(=O)SCNC(C)=[OH+]: O; 914